Calculated acidities of CN1CC(C=O)CC1=O (isolated molecules, 298.15 K, machine-learned potential, ±0.02 eV)

| ion formed | atom | deprotonation enthalpy (eV) |
| --- | --- | --- |
| CN1C[C-](C=O)CC1=O | C | 15.363 |
| CN1CC(C=O)[CH-]C1=O | C | 15.731 |